## Bond strengths, calculated (isolated molecules, 298.15 K, ±2 kJ/mol)

### COc1cccc(OC(C)=O)n1

| bond | radicals formed | bond dissociation enthalpy (kJ/mol) |
| --- | --- | --- |
| C-O | methyl radical ([CH3]) + CC(=O)Oc1cccc([O])n1 | 303 |
| C-O | COc1cccc([O])n1 + acetyl radical (C[C]=O) | 317 |
| C-C | COc1cccc(O[C]=O)n1 + methyl radical ([CH3]) | 386 |
| C-H | [CH2]C(=O)Oc1cccc(OC)n1 + hydrogen atom ([H]) | 413 |
| C-H | [CH2]Oc1cccc(OC(C)=O)n1 + hydrogen atom ([H]) | 413 |
| C-O | COc1ccc[c]n1 + CC([O])=O | 414 |
| C-O | methoxy radical (C[O]) + CC(=O)Oc1ccc[c]n1 | 441 |
| C-H | COc1c[c]cc(OC(C)=O)n1 + hydrogen atom ([H]) | 473 |
| C-H | COc1cc[c]c(OC(C)=O)n1 + hydrogen atom ([H]) | 483 |
| C-H | COc1[c]ccc(OC(C)=O)n1 + hydrogen atom ([H]) | 484 |

### C=Cc1ccc(OC)s1

| bond | radicals formed | bond dissociation enthalpy (kJ/mol) |
| --- | --- | --- |
| C-O | C=Cc1ccc([O])s1 + methyl radical ([CH3]) | 190 |
| C-H | [CH2]Oc1ccc(C=C)s1 + hydrogen atom ([H]) | 411 |
| C-H | C=[C]c1ccc(OC)s1 + hydrogen atom ([H]) | 427 |
| C-O | C=Cc1cc[c]s1 + methoxy radical (C[O]) | 430 |
| C-H | [CH]=Cc1ccc(OC)s1 + hydrogen atom ([H]) | 468 |
| C-H | C=Cc1[c]cc(OC)s1 + hydrogen atom ([H]) | 482 |
| C-H | C=Cc1c[c]c(OC)s1 + hydrogen atom ([H]) | 486 |
| C-C | vinyl radical ([CH]=C) + COc1cc[c]s1 | 513 |

### CCC1CCN(C=O)CC1

| bond | radicals formed | bond dissociation enthalpy (kJ/mol) |
| --- | --- | --- |
| C-C | ethyl radical ([CH2]C) + O=CN1CC[CH]CC1 | 369 |
| C-C | methyl radical ([CH3]) + [CH2]C1CCN(C=O)CC1 | 375 |
| C-H | CCC1C[CH]N(C=O)CC1 + hydrogen atom ([H]) | 391 |
| C-H | CCC1CCN([C]=O)CC1 + hydrogen atom ([H]) | 394 |
| C-N | CCC1CC[N]CC1 + formyl radical ([CH]=O) | 398 |
| C-H | CC[C]1CCN(C=O)CC1 + hydrogen atom ([H]) | 409 |
| C-H | C[CH]C1CCN(C=O)CC1 + hydrogen atom ([H]) | 413 |
| C-H | CCC1[CH]CN(C=O)CC1 + hydrogen atom ([H]) | 421 |
| C-H | [CH2]CC1CCN(C=O)CC1 + hydrogen atom ([H]) | 423 |

### CS(=O)(=O)CC(N)C[N+](=O)[O-]

| bond | radicals formed | bond dissociation enthalpy (kJ/mol) |
| --- | --- | --- |
| C-N | [CH2]C(N)CS(C)(=O)=O + O=[N+][O-] | 258 |
| C-S | C[S](=O)=O + [CH2]C(N)C[N+](=O)[O-] | 304 |
| C-S | methyl radical ([CH3]) + NC(C[N+](=O)[O-])C[S](=O)=O | 304 |
| C-C | CS(=O)(=O)C[CH]N + [CH2][N+](=O)[O-] | 330 |
| C-C | [CH2]S(C)(=O)=O + N[CH]C[N+](=O)[O-] | 345 |
| C-N | CS(=O)(=O)C[CH]C[N+](=O)[O-] + amino radical ([NH2]) | 352 |
| C-H | CS(=O)(=O)C[C](N)C[N+](=O)[O-] + hydrogen atom ([H]) | 353 |
| C-H | CS(=O)(=O)CC(N)[CH][N+](=O)[O-] + hydrogen atom ([H]) | 409 |
| C-H | CS(=O)(=O)[CH]C(N)C[N+](=O)[O-] + hydrogen atom ([H]) | 418 |
| N-H | CS(=O)(=O)CC([NH])C[N+](=O)[O-] + hydrogen atom ([H]) | 424 |
| C-H | [CH2]S(=O)(=O)CC(N)C[N+](=O)[O-] + hydrogen atom ([H]) | 439 |

### CC(C)CNC(=O)OCCN

| bond | radicals formed | bond dissociation enthalpy (kJ/mol) |
| --- | --- | --- |
| C-C | [CH2]OC(=O)NCC(C)C + [CH2]N | 346 |
| C-C | isopropyl radical (C[CH]C) + [CH2]NC(=O)OCCN | 346 |
| C-N | [CH2]COC(=O)NCC(C)C + amino radical ([NH2]) | 364 |
| C-H | CC(C)CNC(=O)OC[CH]N + hydrogen atom ([H]) | 372 |
| C-C | methyl radical ([CH3]) + C[CH]CNC(=O)OCCN | 375 |
| C-O | CC(C)CNC([O])=O + [CH2]CN | 376 |
| C-H | CC(C)[CH]NC(=O)OCCN + hydrogen atom ([H]) | 396 |
| C-N | [CH2]C(C)C + [NH]C(=O)OCCN | 406 |
| C-H | C[C](C)CNC(=O)OCCN + hydrogen atom ([H]) | 408 |
| C-H | CC(C)CNC(=O)O[CH]CN + hydrogen atom ([H]) | 410 |
| C-O | CC(C)CN[C]=O + NCC[O] | 415 |
| N-H | CC(C)CNC(=O)OCC[NH] + hydrogen atom ([H]) | 421 |
| C-N | CC(C)C[NH] + NCCO[C]=O | 424 |
| C-H | [CH2]C(C)CNC(=O)OCCN + hydrogen atom ([H]) | 426 |
| N-H | CC(C)C[N]C(=O)OCCN + hydrogen atom ([H]) | 448 |

### CC(Br)=CC=O

| bond | radicals formed | bond dissociation enthalpy (kJ/mol) |
| --- | --- | --- |
| C-Br | C[C]=CC=O + bromine atom ([Br]) | 325 |
| C-H | [CH2]C(Br)=CC=O + hydrogen atom ([H]) | 367 |
| C-H | CC(Br)=C[C]=O + hydrogen atom ([H]) | 375 |
| C-C | [CH]=C(C)Br + formyl radical ([CH]=O) | 397 |
| C-C | methyl radical ([CH3]) + O=CC=[C]Br | 421 |
| C-H | CC(Br)=[C]C=O + hydrogen atom ([H]) | 464 |

### CC(=O)N(C)CC(C)C

| bond | radicals formed | bond dissociation enthalpy (kJ/mol) |
| --- | --- | --- |
| C-C | [CH2]N(C)C(C)=O + isopropyl radical (C[CH]C) | 335 |
| C-C | methyl radical ([CH3]) + CC(C)CN(C)[C]=O | 359 |
| C-N | CC(=O)[N]CC(C)C + methyl radical ([CH3]) | 369 |
| C-C | C[CH]CN(C)C(C)=O + methyl radical ([CH3]) | 371 |
| C-N | acetyl radical (C[C]=O) + C[N]CC(C)C | 377 |
| C-N | C[N]C(C)=O + [CH2]C(C)C | 377 |
| C-H | [CH2]N(CC(C)C)C(C)=O + hydrogen atom ([H]) | 383 |
| C-H | CC(=O)N(C)[CH]C(C)C + hydrogen atom ([H]) | 391 |
| C-H | C[C](C)CN(C)C(C)=O + hydrogen atom ([H]) | 406 |
| C-H | [CH2]C(=O)N(C)CC(C)C + hydrogen atom ([H]) | 414 |
| C-H | [CH2]C(C)CN(C)C(C)=O + hydrogen atom ([H]) | 425 |

### CCOc1cccc(NC(=O)NC2CCCC3CCCC32)c1

| bond | radicals formed | bond dissociation enthalpy (kJ/mol) |
| --- | --- | --- |
| C-O | ethyl radical ([CH2]C) + [O]c1cccc(NC(=O)NC2CCCC3CCCC32)c1 | 282 |
| C-N | CCOc1cccc([NH])c1 + O=[C]NC1CCCC2CCCC21 | 336 |
| C-C | methyl radical ([CH3]) + [CH2]Oc1cccc(NC(=O)NC2CCCC3CCCC32)c1 | 375 |
| C-N | CCOc1cccc(NC([NH])=O)c1 + [CH]1CCCC2CCCC12 | 379 |
| N-H | CCOc1cccc([N]C(=O)NC2CCCC3CCCC32)c1 + hydrogen atom ([H]) | 386 |
| C-N | CCOc1cccc(N[C]=O)c1 + [NH]C1CCCC2CCCC12 | 395 |
| C-H | CCOc1cccc(NC(=O)NC2CCC[C]3CCCC32)c1 + hydrogen atom ([H]) | 396 |
| C-H | CCOc1cccc(NC(=O)NC2CCCC3CCC[C]32)c1 + hydrogen atom ([H]) | 399 |
| C-H | C[CH]Oc1cccc(NC(=O)NC2CCCC3CCCC32)c1 + hydrogen atom ([H]) | 403 |
| C-H | CCOc1cccc(NC(=O)N[C]2CCCC3CCCC23)c1 + hydrogen atom ([H]) | 403 |
| C-H | CCOc1cccc(NC(=O)NC2CCCC3C[CH]CC32)c1 + hydrogen atom ([H]) | 403 |
| C-H | CCOc1cccc(NC(=O)NC2CCCC3[CH]CCC32)c1 + hydrogen atom ([H]) | 409 |
| C-H | CCOc1cccc(NC(=O)NC2CCCC3CC[CH]C32)c1 + hydrogen atom ([H]) | 411 |
| C-H | CCOc1cccc(NC(=O)NC2C[CH]CC3CCCC32)c1 + hydrogen atom ([H]) | 414 |
| C-H | CCOc1cccc(NC(=O)NC2CC[CH]C3CCCC32)c1 + hydrogen atom ([H]) | 418 |
| N-H | CCOc1cccc(NC(=O)[N]C2CCCC3CCCC32)c1 + hydrogen atom ([H]) | 421 |
| C-H | CCOc1cccc(NC(=O)NC2[CH]CCC3CCCC32)c1 + hydrogen atom ([H]) | 422 |
| C-O | CC[O] + O=C(Nc1c[c]ccc1)NC1CCCC2CCCC21 | 429 |
| C-H | [CH2]COc1cccc(NC(=O)NC2CCCC3CCCC32)c1 + hydrogen atom ([H]) | 430 |
| C-N | CCOc1c[c]ccc1 + [NH]C(=O)NC1CCCC2CCCC21 | 439 |
| C-H | CCOc1c[c]cc(NC(=O)NC2CCCC3CCCC32)c1 + hydrogen atom ([H]) | 470 |
| C-H | CCOc1[c]c(NC(=O)NC2CCCC3CCCC32)ccc1 + hydrogen atom ([H]) | 473 |
| C-H | CCOc1[c]ccc(NC(=O)NC2CCCC3CCCC32)c1 + hydrogen atom ([H]) | 474 |
| C-H | CCOc1cc[c]c(NC(=O)NC2CCCC3CCCC32)c1 + hydrogen atom ([H]) | 479 |